**Conformers (computed, gas phase, atoms numbered as in the SMILES, hydrogens last, ±0.4 kJ/mol)**

C=C(C)C(=O)C(=O)c1ccc(C)cc1:

conformer	shape	energy above the lowest (kJ/mol)
1	C1-C2-C4-O5 -176°; C2-C4-C6-O7 62°; C4-C6-C8-C9 3°	0.0
2	C1-C2-C4-O5 176°; C2-C4-C6-O7 -63°; C4-C6-C8-C9 -2°	0.1
3	C1-C2-C4-O5 -5°; C2-C4-C6-O7 -57°; C4-C6-C8-C9 180°	7.9

NC/C=C/OCCF:

conformer	shape	energy above the lowest (kJ/mol)
1	H9-N1-C2-C3 65°; N1-C2-C3-C4 -121°; C3-C4-O5-C6 1°; C4-O5-C6-C7 178°; O5-C6-C7-F8 -71°	0.0
2	H9-N1-C2-C3 -176°; N1-C2-C3-C4 -120°; C3-C4-O5-C6 -1°; C4-O5-C6-C7 -79°; O5-C6-C7-F8 -69°	4.7
3	H9-N1-C2-C3 -69°; N1-C2-C3-C4 -9°; C3-C4-O5-C6 2°; C4-O5-C6-C7 180°; O5-C6-C7-F8 -180°	5.5
4	H9-N1-C2-C3 178°; N1-C2-C3-C4 121°; C3-C4-O5-C6 2°; C4-O5-C6-C7 -82°; O5-C6-C7-F8 -177°	7.3
5	H9-N1-C2-C3 55°; N1-C2-C3-C4 113°; C3-C4-O5-C6 3°; C4-O5-C6-C7 178°; O5-C6-C7-F8 -71°	7.4

NC/C=C\OCCF:

conformer	shape	energy above the lowest (kJ/mol)
1	H9-N1-C2-C3 64°; N1-C2-C3-C4 -130°; C3-C4-O5-C6 179°; C4-O5-C6-C7 85°; O5-C6-C7-F8 -71°	0.0
2	H9-N1-C2-C3 65°; N1-C2-C3-C4 -129°; C3-C4-O5-C6 164°; C4-O5-C6-C7 -178°; O5-C6-C7-F8 70°	0.2
3	H9-N1-C2-C3 65°; N1-C2-C3-C4 -128°; C3-C4-O5-C6 -168°; C4-O5-C6-C7 179°; O5-C6-C7-F8 -70°	1.2
4	H9-N1-C2-C3 178°; N1-C2-C3-C4 119°; C3-C4-O5-C6 151°; C4-O5-C6-C7 -76°; O5-C6-C7-F8 -66°	1.6
5	H9-N1-C2-C3 65°; N1-C2-C3-C4 -132°; C3-C4-O5-C6 160°; C4-O5-C6-C7 -80°; O5-C6-C7-F8 180°	2.3

CSc1nc(Cl)n(B(O)O)n1:

conformer	shape	energy above the lowest (kJ/mol)
1	C1-S2-C3-N4 1°; C5-N7-B8-O9 0°; N7-B8-O9-H15 180°; N7-B8-O10-H16 0°; hydrogen bond O10-H···N11 2.20 Å	0.0
2	C1-S2-C3-N4 0°; C5-N7-B8-O9 179°; N7-B8-O9-H15 0°; N7-B8-O10-H16 0°; hydrogen bond O9-H···N11 2.21 Å	3.7
3	C1-S2-C3-N4 1°; C5-N7-B8-O9 178°; N7-B8-O9-H15 180°; N7-B8-O10-H16 179°	35.0

CC(C)COC(=O)[C@H](O)CO:

conformer	shape	energy above the lowest (kJ/mol)
1	C1-C2-C4-O5 174°; C2-C4-O5-C6 178°; C4-O5-C6-O7 1°; O5-C6-C8-O9 178°; C6-C8-O9-H22 7°; hydrogen bond O9-H···O7 2.03 Å	0.0
2	C1-C2-C4-O5 -61°; C2-C4-O5-C6 -106°; C4-O5-C6-O7 0°; O5-C6-C8-O9 178°; C6-C8-O9-H22 7°; hydrogen bond O9-H···O7 2.03 Å	3.4
3	C1-C2-C4-O5 -176°; C2-C4-O5-C6 177°; C4-O5-C6-O7 0°; O5-C6-C8-O9 -177°; C6-C8-O9-H22 -5°; hydrogen bond O9-H···O7 2.05 Å	3.9
4	C1-C2-C4-O5 -61°; C2-C4-O5-C6 -107°; C4-O5-C6-O7 -2°; O5-C6-C8-O9 -177°; C6-C8-O9-H22 -6°; hydrogen bond O9-H···O7 2.05 Å	6.5
5	C1-C2-C4-O5 -63°; C2-C4-O5-C6 176°; C4-O5-C6-O7 -1°; O5-C6-C8-O9 174°; C6-C8-O9-H22 7°; hydrogen bond O9-H···O7 2.05 Å	9.1

C=CC/N=C(/CC1CC1)OC:

conformer	shape	energy above the lowest (kJ/mol)
1	C1-C2-C3-N4 -1°; C2-C3-N4-C5 179°; N4-C5-C6-C7 3°; C5-C6-C7-C8 159°; N4-C5-O10-C11 -179°	0.0
2	C1-C2-C3-N4 120°; C2-C3-N4-C5 -89°; N4-C5-C6-C7 -94°; C5-C6-C7-C8 55°; N4-C5-O10-C11 -175°	0.6
3	C1-C2-C3-N4 1°; C2-C3-N4-C5 -180°; N4-C5-C6-C7 -99°; C5-C6-C7-C8 76°; N4-C5-O10-C11 -167°	0.6
4	C1-C2-C3-N4 -130°; C2-C3-N4-C5 174°; N4-C5-C6-C7 6°; C5-C6-C7-C8 159°; N4-C5-O10-C11 -177°	2.4
5	C1-C2-C3-N4 4°; C2-C3-N4-C5 -96°; N4-C5-C6-C7 3°; C5-C6-C7-C8 159°; N4-C5-O10-C11 -178°	2.7